Geometry, calculated (isolated molecules, Å, at the energy minimum)

27
C10H13NO2S
H 3.2118 -1.4441 2.5064
H -3.8254 -0.6063 -1.4132
N 3.3940 -0.6308 1.9428
C -0.4801 -2.1957 -1.1497
H 4.0994 -0.8140 1.2493
H -1.0216 0.4708 2.2096
H 0.0608 -1.3016 -0.8453
O -2.2447 1.0719 -0.3905
S -2.2075 -2.1255 -0.6392
C -2.7975 -0.7948 -1.7147
C 1.1820 1.4583 -0.1509
H -1.0330 2.7097 -0.8063
H 3.2461 0.8790 -0.2362
C -1.2612 2.0481 0.0262
C 2.3119 0.7908 0.3033
H -0.0538 -3.0611 -0.6474
C -0.0847 0.5723 1.6774
H -0.4016 -2.3293 -2.2264
H -1.7674 2.6033 0.8110
H 1.2352 2.0431 -1.0593
H -2.7560 -1.0989 -2.7572
H 0.9743 -0.7142 3.0261
C -1.9538 0.4358 -1.5331
C -0.0274 1.3658 0.5313
O -1.0845 0.7751 -2.2970
C 1.0347 -0.1058 2.1329
C 2.2502 -0.0020 1.4500
SMILES: CSCC(=O)OCc1ccc(N)cc1

16
C5H7NO2S
O 2.1573 -0.9829 0.5276
N -2.0272 -0.6942 2.1447
S 0.8507 1.9337 -0.7491
H -1.3154 2.2431 -1.7650
H -1.4445 1.5376 -0.1280
H -0.1170 -2.8979 0.9585
C 0.9721 -1.1374 0.4439
H -1.0592 3.2533 -0.3321
C -0.9230 2.2598 -0.7507
H 1.8389 -0.0183 -1.6254
C -1.0699 -1.2586 1.8287
C 0.8148 0.2825 -1.4246
H 0.2113 0.2448 -2.3261
H 0.7694 -2.1588 2.2982
O 0.1896 -0.6550 -0.5297
C 0.1519 -1.9520 1.4291
SMILES: CSCOC(=O)CC#N

19
C5H8O5S
H -0.6140 -0.4074 3.4783
S 0.9937 0.9403 2.4151
C -0.0478 -0.5246 2.5577
H -2.9979 1.4197 -1.1948
O 1.2154 0.4893 -0.2233
C 1.9762 0.4799 1.0008
O -1.9283 0.0657 -0.5056
H -0.3436 -1.4842 -2.2869
H 0.5609 -1.4232 2.6189
O -2.8171 1.8408 -2.0607
H 2.7427 1.2396 0.8851
H -0.7393 -0.5901 1.7216
O 1.1832 -1.7732 -0.2787
O -1.6081 1.1593 -2.4311
C -0.0463 -0.5076 -1.9133
H 2.4197 -0.5027 1.1304
H 0.4804 0.0379 -2.6930
C -1.2814 0.2456 -1.5065
C 0.8517 -0.7052 -0.7139
SMILES: CSCOC(=O)CC(=O)OO

17
C5H8O3S
H 0.2274 -2.7740 -0.0849
C 0.0669 -2.0043 -0.8401
C -1.0010 0.4776 1.6630
O 1.8124 -0.4240 -1.3224
S 0.1702 1.7975 1.9204
C 0.3429 2.3990 0.2289
C -0.7073 -0.8421 -0.2799
C 1.4150 -1.5602 -1.3566
O -0.4172 -0.6711 1.0204
H -1.3190 0.1425 2.6454
H 2.0339 -2.3648 -1.7868
H 0.9773 3.2804 0.2845
H -1.8489 0.8179 1.0760
H 0.8204 1.6518 -0.3985
O -1.4595 -0.1584 -0.9212
H -0.6260 2.6755 -0.1787
H -0.4877 -2.4432 -1.6695
SMILES: CSCOC(=O)CC=O

20
C5H11NO2S
O -0.3703 -0.7791 0.5375
H -3.0955 -0.4233 1.0039
H 2.4072 2.2865 -2.5908
C -3.0589 -0.4724 2.0885
N 1.7351 1.8184 -1.9989
C 0.5955 -0.2937 -1.5532
H 2.6946 -0.0985 -1.9220
O 1.5951 0.3054 0.5621
H -0.3433 0.1703 -1.8569
C 0.6918 -0.2040 -0.0549
H 1.6664 0.2165 -3.3181
H -2.9025 0.5199 2.5063
H -0.3621 0.3213 2.2861
H -3.9980 -0.8724 2.4614
S -1.7580 -1.5964 2.6254
H 0.5336 -1.3507 -1.8167
C 1.7645 0.3797 -2.2455
H 0.5459 -1.1997 2.3537
H 2.0132 1.9935 -1.0420
C -0.3543 -0.7215 1.9743
SMILES: CSCOC(=O)CCN